**Bond strengths, calculated (gas phase, 298.15 K, ±0.5 kcal/mol)**

CC(C)c1cccc(OCC=O)c1:

bond: radicals formed | bond dissociation enthalpy (kcal/mol)
C-H: CC(C)c1[c]ccc(OCC=O)c1 + hydrogen atom ([H]) | 113.3
C-H: CC(C)c1cc[c]c(OCC=O)c1 + hydrogen atom ([H]) | 113.0
C-H: CC(C)c1c[c]cc(OCC=O)c1 + hydrogen atom ([H]) | 112.6
C-H: CC(C)c1[c]c(OCC=O)ccc1 + hydrogen atom ([H]) | 111.6
C-O: CC(C)c1c[c]ccc1 + [O]CC=O | 101.7
C-H: [CH2]C(C)c1cccc(OCC=O)c1 + hydrogen atom ([H]) | 101.6
C-C: isopropyl radical (C[CH]C) + O=CCOc1c[c]ccc1 | 101.1
C-H: CC(C)c1cccc(OC[C]=O)c1 + hydrogen atom ([H]) | 90.0
C-H: C[C](C)c1cccc(OCC=O)c1 + hydrogen atom ([H]) | 86.7
C-H: CC(C)c1cccc(O[CH]C=O)c1 + hydrogen atom ([H]) | 84.7
C-C: [CH2]Oc1cccc(C(C)C)c1 + formyl radical ([CH]=O) | 79.3
C-C: methyl radical ([CH3]) + C[CH]c1cccc(OCC=O)c1 | 77.0
C-O: CC(C)c1cccc([O])c1 + [CH2]C=O | 57.3

N#CC(=O)COC(F)(F)F:

C-F: N#CC(=O)CO[C](F)F + fluorine atom ([F]) | 128.0
C-C: [C]#N + O=[C]COC(F)(F)F | 103.6
C-O: N#CC(=O)C[O] + F[C](F)F | 102.9
C-H: N#CC(=O)[CH]OC(F)(F)F + hydrogen atom ([H]) | 88.1
C-O: [CH2]C(=O)C#N + [O]C(F)(F)F | 85.4
C-C: N#C[C]=O + [CH2]OC(F)(F)F | 81.6

C#CCCC(=O)ON=CC1CC1:

C-H: [C]#CCCC(=O)ON=CC1CC1 + hydrogen atom ([H]) | 133.3
C-C: [C]#C + [CH2]CC(=O)ON=CC1CC1 | 125.4
C-H: C#CCCC(=O)ON=CC1[CH]C1 + hydrogen atom ([H]) | 109.7
C-C: [CH]=NOC(=O)CCC#C + [CH]1CC1 | 107.9
C-H: C#CCCC(=O)ON=[C]C1CC1 + hydrogen atom ([H]) | 103.8
C-H: C#CCCC(=O)ON=C[C]1CC1 + hydrogen atom ([H]) | 98.4
C-H: C#CC[CH]C(=O)ON=CC1CC1 + hydrogen atom ([H]) | 95.7
C-C: C#CC[CH2] + O=[C]ON=CC1CC1 | 92.0
C-H: C#C[CH]CC(=O)ON=CC1CC1 + hydrogen atom ([H]) | 89.7
C-C: C#C[CH2] + [CH2]C(=O)ON=CC1CC1 | 75.5
C-O: C#CCC[C]=O + [O]N=CC1CC1 | 74.4
N-O: C#CCCC([O])=O + [N]=CC1CC1 | 52.5

CC(C)(Br)CCl:

C-H: [CH2]C(C)(Br)CCl + hydrogen atom ([H]) | 100.2
C-H: CC(C)(Br)[CH]Cl + hydrogen atom ([H]) | 96.6
C-C: methyl radical ([CH3]) + C[C](Br)CCl | 88.1
C-C: C[C](C)Br + [CH2]Cl | 86.9
C-Cl: [CH2]C(C)(C)Br + chlorine atom ([Cl]) | 82.6
C-Br: C[C](C)CCl + bromine atom ([Br]) | 68.3

C#CC1CCN(S(C)(=O)=O)CC1:

C-H: [C]#CC1CCN(S(C)(=O)=O)CC1 + hydrogen atom ([H]) | 133.0
C-C: [C]#C + CS(=O)(=O)N1CC[CH]CC1 | 124.6
C-H: C#CC1CCN(S([CH2])(=O)=O)CC1 + hydrogen atom ([H]) | 103.5
C-H: C#CC1[CH]CN(S(C)(=O)=O)CC1 + hydrogen atom ([H]) | 102.2
C-H: C#CC1C[CH]N(S(C)(=O)=O)CC1 + hydrogen atom ([H]) | 95.0
C-H: C#C[C]1CCN(S(C)(=O)=O)CC1 + hydrogen atom ([H]) | 88.0
C-S: C#CC1CCN([S](=O)=O)CC1 + methyl radical ([CH3]) | 73.7
N-S: C#CC1CC[N]CC1 + C[S](=O)=O | 72.9

CSc1ccc2ccc(Cl)nc2c1:

C-H: CSc1[c]c2nc(Cl)ccc2cc1 + hydrogen atom ([H]) | 114.8
C-H: CSc1ccc2c[c]c(Cl)nc2c1 + hydrogen atom ([H]) | 114.8
C-H: CSc1[c]cc2ccc(Cl)nc2c1 + hydrogen atom ([H]) | 113.8
C-H: CSc1c[c]c2ccc(Cl)nc2c1 + hydrogen atom ([H]) | 113.0
C-H: CSc1ccc2[c]cc(Cl)nc2c1 + hydrogen atom ([H]) | 112.9
C-H: [CH2]Sc1ccc2ccc(Cl)nc2c1 + hydrogen atom ([H]) | 94.8
C-Cl: CSc1ccc2cc[c]nc2c1 + chlorine atom ([Cl]) | 92.5
C-S: C[S] + Clc1ccc2cc[c]cc2n1 | 87.8
C-S: methyl radical ([CH3]) + [S]c1ccc2ccc(Cl)nc2c1 | 69.3